## Computed bond dissociation enthalpy by substituent (gas phase, 298.15 K, ±0.6 kcal/mol)

substituent: molecule, product, bond dissociation enthalpy (kcal/mol)
carboxy: COC(=O)c1cccc(C(=O)NCC(=O)O)c1, COC(=O)c1[c]ccc(C(=O)NCC(=O)O)c1 + [H], 113.6
dimethylamino: COC(=O)c1cccc(C(=O)NCN(C)C)c1, COC(=O)c1[c]ccc(C(=O)NCN(C)C)c1 + [H], 113.7
fluoro: COC(=O)c1cccc(C(=O)NCF)c1, COC(=O)c1[c]ccc(C(=O)NCF)c1 + [H], 113.8
aminomethyl: COC(=O)c1cccc(C(=O)NCCN)c1, COC(=O)c1[c]ccc(C(=O)NCCN)c1 + [H], 113.8
cyclopropyl: COC(=O)c1cccc(C(=O)NCC2CC2)c1, COC(=O)c1[c]ccc(C(=O)NCC2CC2)c1 + [H], 113.9
amino: COC(=O)c1cccc(C(=O)NCN)c1, COC(=O)c1[c]ccc(C(=O)NCN)c1 + [H], 113.9
acetamido: COC(=O)c1cccc(C(=O)NCNC(C)=O)c1, COC(=O)c1[c]ccc(C(=O)NCNC(C)=O)c1 + [H], 113.9
isopropyl: COC(=O)c1cccc(C(=O)NCC(C)C)c1, COC(=O)c1[c]ccc(C(=O)NCC(C)C)c1 + [H], 113.9
ethyl: CCCNC(=O)c1cccc(C(=O)OC)c1, CCCNC(=O)c1cc[c]c(C(=O)OC)c1 + [H], 113.9
H: CNC(=O)c1cccc(C(=O)OC)c1, CNC(=O)c1cc[c]c(C(=O)OC)c1 + [H], 113.9
methoxycarbonyl: COC(=O)CNC(=O)c1cccc(C(=O)OC)c1, COC(=O)CNC(=O)c1cc[c]c(C(=O)OC)c1 + [H], 113.9
vinyl: C=CCNC(=O)c1cccc(C(=O)OC)c1, C=CCNC(=O)c1cc[c]c(C(=O)OC)c1 + [H], 113.9
methyl: CCNC(=O)c1cccc(C(=O)OC)c1, CCNC(=O)c1cc[c]c(C(=O)OC)c1 + [H], 113.9
tert-butyl: COC(=O)c1cccc(C(=O)NCC(C)(C)C)c1, COC(=O)c1[c]ccc(C(=O)NCC(C)(C)C)c1 + [H], 113.9
acetyl: COC(=O)c1cccc(C(=O)NCC(C)=O)c1, COC(=O)c1[c]ccc(C(=O)NCC(C)=O)c1 + [H], 114.0
formyl: COC(=O)c1cccc(C(=O)NCC=O)c1, COC(=O)c1[c]ccc(C(=O)NCC=O)c1 + [H], 114.0
ethynyl: C#CCNC(=O)c1cccc(C(=O)OC)c1, C#CCNC(=O)c1cc[c]c(C(=O)OC)c1 + [H], 114.0
mercapto: COC(=O)c1cccc(C(=O)NCS)c1, COC(=O)c1[c]ccc(C(=O)NCS)c1 + [H], 114.0
hydroxy: COC(=O)c1cccc(C(=O)NCO)c1, COC(=O)c1[c]ccc(C(=O)NCO)c1 + [H], 114.0
methylthio: COC(=O)c1cccc(C(=O)NCSC)c1, COC(=O)c1[c]ccc(C(=O)NCSC)c1 + [H], 114.0
methoxy: COCNC(=O)c1cccc(C(=O)OC)c1, COCNC(=O)c1cc[c]c(C(=O)OC)c1 + [H], 114.0
hydroxymethyl: COC(=O)c1cccc(C(=O)NCCO)c1, COC(=O)c1[c]ccc(C(=O)NCCO)c1 + [H], 114.0
trifluoromethyl: COC(=O)c1cccc(C(=O)NCC(F)(F)F)c1, COC(=O)c1[c]ccc(C(=O)NCC(F)(F)F)c1 + [H], 114.1
carbamoyl: COC(=O)c1cccc(C(=O)NCC(N)=O)c1, COC(=O)c1[c]ccc(C(=O)NCC(N)=O)c1 + [H], 114.1
chloro: COC(=O)c1cccc(C(=O)NCCl)c1, COC(=O)c1[c]ccc(C(=O)NCCl)c1 + [H], 114.1
cyano: COC(=O)c1cccc(C(=O)NCC#N)c1, COC(=O)c1[c]ccc(C(=O)NCC#N)c1 + [H], 114.1
nitro: COC(=O)c1cccc(C(=O)NC[N+](=O)[O-])c1, COC(=O)c1[c]ccc(C(=O)NC[N+](=O)[O-])c1 + [H], 114.1
bromo: COC(=O)c1cccc(C(=O)NCBr)c1, COC(=O)c1[c]ccc(C(=O)NCBr)c1 + [H], 114.1
acetoxy: COC(=O)c1cccc(C(=O)NCOC(C)=O)c1, COC(=O)c1[c]ccc(C(=O)NCOC(C)=O)c1 + [H], 114.8
methylsulfonyl: COC(=O)c1cccc(C(=O)NCS(C)(=O)=O)c1, COC(=O)c1[c]ccc(C(=O)NCS(C)(=O)=O)c1 + [H], 115.2